**Calculated reaction energies (gas phase, 298.15 K, ±4 kJ/mol)**

reaction                                                                                                     type                                             heat of reaction (kJ/mol)  ΔG (kJ/mol)  log10 K
NC1(C=Nc2nnc[nH]2)CCCCC1 + ClCl (chlorine) = NC1(C=Nc2nnc[nH]2)CCCC(Cl)C1 + Cl (hydrogen chloride)           chlorination of a saturated carbon               -135                       -132         23.0
NC1(C=Nc2nnc[nH]2)CCCCC1 + O[N+](=O)[O-] (nitric acid) = NC1(C=Nc2nnc([N+](=O)[O-])[nH]2)CCCCC1 + O (water)  nitration of the aromatic ring with nitric acid  -96                        -90          15.7
NC1(C=Nc2nnc[nH]2)CCCCC1 + C (methane) = C=Nc1nnc[nH]1 + CC1(N)CCCCC1                                        exchange of groups with methane                  39                         30           -5.3
NC1(C=Nc2nnc[nH]2)CCCCC1 + ClCl (chlorine) = NC1(C=Nc2nnc[nH]2)CCCCC1Cl + Cl (hydrogen chloride)             chlorination of a saturated carbon               -125                       -122         21.3
NC(=O)c1ccccc1C(N)=O + O[N+](=O)[O-] (nitric acid) = NC(=O)c1cccc([N+](=O)[O-])c1C(N)=O + O (water)          nitration of the aromatic ring with nitric acid  -107                       -100         17.6
NC(=O)c1ccccc1C(N)=O + ClCl (chlorine) = NC(=O)c1ccc(Cl)cc1C(N)=O + Cl (hydrogen chloride)                   chlorination of the aromatic ring                -121                       -119         20.8
NC(=O)c1ccccc1C(N)=O + O[N+](=O)[O-] (nitric acid) = NC(=O)c1ccc([N+](=O)[O-])cc1C(N)=O + O (water)          nitration of the aromatic ring with nitric acid  -121                       -115         20.2
NC(=O)c1ccccc1C(N)=O + C (methane) = Cc1ccccc1C(N)=O + NC=O (formamide)                                      exchange of groups with methane                  34                         22           -3.8
O=C1CC(Br)CCN1c1ccccc1 + ClCl (chlorine) = O=C1CC(Br)CCN1c1ccc(Cl)cc1 + Cl (hydrogen chloride)               chlorination of the aromatic ring                -122                       -120         21.0
O=C1CC(Br)CCN1c1ccccc1 + ClCl (chlorine) = O=C1CC(Br)C(Cl)CN1c1ccccc1 + Cl (hydrogen chloride)               chlorination of a saturated carbon               -121                       -118         20.7
O=C1CC(Br)CCN1c1ccccc1 + ClCl (chlorine) = O=C1CC(Br)CCN1c1ccccc1Cl + Cl (hydrogen chloride)                 chlorination of the aromatic ring                -124                       -122         21.3
O=C1CC(Br)CCN1c1ccccc1 = O=C1CC=CCN1c1ccccc1 + Br (hydrogen bromide)                                         loss of hydrogen bromide                         70                         19           -3.4